## Acidities, computed (isolated molecules, 298.15 K, machine-learned potential, ±2 kJ/mol)

### C#CCCCC[N+](=O)[O-]

ion formed: atom | deprotonation enthalpy (kJ/mol)
- C#CCCC[CH-][N+](=O)[O-]: C | 1473.6
- [C-]#CCCCC[N+](=O)[O-]: C | 1555.5

### O=CN1CC(F)CC1=O

- O=CN1CC(F)[CH-]C1=O: C | 1440.2